Deprotonation enthalpy by substituent (computed, gas phase, 298.15 K, machine-learned potential, ±1.9 kJ/mol)

substituent	molecule	product	deprotonation enthalpy (kJ/mol)
carboxy	CC(C)CCC(=O)O	CC(C)C[CH-]C(=O)O	1536.1
nitro	CC(C)CC[N+](=O)[O-]	CC(C)C[CH-][N+](=O)[O-]	1484.9
cyano	CC(C)CCC#N	CC(C)C[CH-]C#N	1564.0
methylsulfonyl	CC(C)CCS(C)(=O)=O	CC(C)C[CH-]S(C)(=O)=O	1536.4
acetyl	CC(=O)CCC(C)C	CC(=O)[CH-]CC(C)C	1526.6
carbamoyl	CC(C)CCC(N)=O	CC(C)C[CH-]C(N)=O	1560.2
methoxycarbonyl	COC(=O)CCC(C)C	COC(=O)[CH-]CC(C)C	1549.0
formyl	CC(C)CCC=O	CC(C)C[CH-]C=O	1516.3